Enthalpies of homolysis (calculated, isolated molecules, 298.15 K, some bonds left out, machine-learned potential, ±0.5 kcal/mol)

**CP(CCCO)n1cccn1**

bond: radicals formed | enthalpy of homolysis (kcal/mol)
- C-P: [CH3] + OCCC[P]n1cccn1 | 73.7
- C-P: C[P]n1cccn1 + [CH2]CCO | 75.8
- C-C: [CH2]CP(C)n1cccn1 + [CH2]O | 87.8
- C-C: [CH2]P(C)n1cccn1 + [CH2]CO | 89.9
- N-P: C[P]CCCO + C1=C[N]N=C1 | 91.7
- C-H: CP(CC[CH]O)n1cccn1 + [H] | 95.5
- C-H: CP([CH]CCO)n1cccn1 + [H] | 96.0
- C-O: [CH2]CCP(C)n1cccn1 + [OH] | 96.7
- C-H: CP(C[CH]CO)n1cccn1 + [H] | 97.5
- C-H: [CH2]P(CCCO)n1cccn1 + [H] | 99.8
- O-H: CP(CCC[O])n1cccn1 + [H] | 106.8
- C-H: CP(CCCO)n1cc[c]n1 + [H] | 116.8
- C-H: CP(CCCO)n1[c]ccn1 + [H] | 119.8
- C-H: CP(CCCO)n1c[c]cn1 + [H] | 120.8

**CP(CCO)c1ccc[nH]1**

- C-P: [CH3] + OCC[P]c1ccc[nH]1 | 68.4
- C-P: C[P]c1ccc[nH]1 + [CH2]CO | 69.0
- C-C: [CH2]P(C)c1ccc[nH]1 + [CH2]O | 82.3
- N-H: CP(CCO)C1=CC=C[N]1 + [H] | 92.9
- C-H: CP(C[CH]O)c1ccc[nH]1 + [H] | 93.1
- C-O: [CH2]CP(C)c1ccc[nH]1 + [OH] | 93.9
- C-H: CP([CH]CO)c1ccc[nH]1 + [H] | 94.1
- C-H: [CH2]P(CCO)c1ccc[nH]1 + [H] | 95.0
- C-P: C[P]CCO + [c]1ccc[nH]1 | 96.1
- O-H: CP(CC[O])c1ccc[nH]1 + [H] | 104.9
- C-H: CP(CCO)c1[c]cc[nH]1 + [H] | 118.6
- C-H: CP(CCO)c1cc[c][nH]1 + [H] | 118.7
- C-H: CP(CCO)c1c[c]c[nH]1 + [H] | 118.9

**CP(CCl)N(C(=O)O)N(C(=O)O)c1nsc(C(F)(F)F)n1**

- C-P: C[P]N(C(=O)O)N(C(=O)O)c1nsc(C(F)(F)F)n1 + [CH2]Cl | 70.1
- C-P: [CH3] + O=C(O)N([P]CCl)N(C(=O)O)c1nsc(C(F)(F)F)n1 | 74.3
- N-P: C[P]CCl + O=C(O)[N]N(C(=O)O)c1nsc(C(F)(F)F)n1 | 77.6
- C-Cl: [CH2]P(C)N(C(=O)O)N(C(=O)O)c1nsc(C(F)(F)F)n1 + [Cl] | 78.8
- C-N: CP(CCl)N([N]c1nsc(C(F)(F)F)n1)C(=O)O + O=[C]O | 83.2
- C-N: CP(CCl)[N]N(C(=O)O)c1nsc(C(F)(F)F)n1 + O=[C]O | 86.3
- C-H: CP([CH]Cl)N(C(=O)O)N(C(=O)O)c1nsc(C(F)(F)F)n1 + [H] | 94.6
- C-N: CP(CCl)N([N]C(=O)O)C(=O)O + FC(F)(F)c1n[c]ns1 | 98.1
- C-H: [CH2]P(CCl)N(C(=O)O)N(C(=O)O)c1nsc(C(F)(F)F)n1 + [H] | 99.3
- C-C: CP(CCl)N(C(=O)O)N(C(=O)O)c1n[c]sn1 + F[C](F)F | 105.8
- C-O: CP(CCl)N([C]=O)N(C(=O)O)c1nsc(C(F)(F)F)n1 + [OH] | 108.8
- C-O: CP(CCl)N(C(=O)O)N([C]=O)c1nsc(C(F)(F)F)n1 + [OH] | 108.8
- O-H: CP(CCl)N(C([O])=O)N(C(=O)O)c1nsc(C(F)(F)F)n1 + [H] | 109.2
- O-H: CP(CCl)N(C(=O)O)N(C([O])=O)c1nsc(C(F)(F)F)n1 + [H] | 110.5
- C-F: CP(CCl)N(C(=O)O)N(C(=O)O)c1nsc([C](F)F)n1 + [F] | 114.6